Bonds broken and formed (computed, isolated molecules, 298.15 K, bond dissociation enthalpies in kJ/mol, ±2 kJ/mol)

OOCC=CC(F)F + hydrogen fluoride (F) -> OOCC=CF + FCF; broken C-C in OOCC=CC(F)F 438.9, F-H in hydrogen fluoride (F) 570.3; formed C-F in OOCC=CF 520.3, C-H in FCF 425.1; ΔH 1009.2 - 945.4 = 63.8 kJ/mol

OOCC=CC1CO1 + bromine (BrBr) -> OOCC=CBr + bromooxirane (BrC1CO1); broken C-C in OOCC=CC1CO1 452.1, Br-Br in bromine (BrBr) 192.5; formed C-Br in OOCC=CBr 337.0, C-Br in bromooxirane (BrC1CO1) 310.6; ΔH 644.6 - 647.6 = -3.0 kJ/mol

OOCC=CCF + methane (C) -> CC=CCOO + fluoromethane (CF); broken C-C in OOCC=CCF 429.8, C-H in methane (C) 438.0; formed C-C in CC=CCOO 428.8, C-H in fluoromethane (CF) 422.7; ΔH 867.8 - 851.5 = 16.3 kJ/mol